## Computed bond strengths (isolated molecules, 298.15 K, some bonds left out, ±2 kJ/mol)

### CN(C)CC(=O)CS

| bond | radicals formed | bond dissociation enthalpy (kJ/mol) |
| --- | --- | --- |
| C-H | [CH2]N(C)CC(=O)CS + [H] | 392.6 |
| S-H | CN(C)CC(=O)C[S] + [H] | 354.3 |
| C-H | CN(C)CC(=O)[CH]S + [H] | 339.0 |
| C-N | [CH3] + C[N]CC(=O)CS | 329.3 |
| C-H | CN(C)[CH]C(=O)CS + [H] | 324.6 |
| C-C | CN(C)C[C]=O + [CH2]S | 318.3 |
| C-C | [CH2]N(C)C + O=[C]CS | 316.9 |
| C-N | C[N]C + [CH2]C(=O)CS | 307.5 |
| C-S | [CH2]C(=O)CN(C)C + [SH] | 285.4 |

### O=C(O)C1CC(F)CO1

| bond | radicals formed | bond dissociation enthalpy (kJ/mol) |
| --- | --- | --- |
| C-F | O=C(O)C1C[CH]CO1 + [F] | 472.3 |
| O-H | [O]C(=O)C1CC(F)CO1 + [H] | 464.9 |
| C-O | O=[C]C1CC(F)CO1 + [OH] | 458.4 |
| C-H | O=C(O)C1C[C](F)CO1 + [H] | 427.1 |
| C-H | O=C(O)C1[CH]C(F)CO1 + [H] | 419.5 |
| C-H | O=C(O)C1CC(F)[CH]O1 + [H] | 396.7 |
| C-C | O=[C]O + FC1C[CH]OC1 | 362.8 |
| C-H | O=C(O)[C]1CC(F)CO1 + [H] | 355.6 |

### COCCC(C)C=[N+]=[N-]

| bond | radicals formed | bond dissociation enthalpy (kJ/mol) |
| --- | --- | --- |
| C-H | [CH2]C(C=[N+]=[N-])CCOC + [H] | 426.1 |
| C-H | COC[CH]C(C)C=[N+]=[N-] + [H] | 415.7 |
| C-H | [CH2]OCCC(C)C=[N+]=[N-] + [H] | 402.3 |
| C-H | COCCC(C)[C]=[N+]=[N-] + [H] | 400.2 |
| C-H | CO[CH]CC(C)C=[N+]=[N-] + [H] | 394.6 |
| C-C | [CH2]OC + [CH2]C(C)C=[N+]=[N-] | 366.3 |
| C-O | C[O] + [CH2]CC(C)C=[N+]=[N-] | 361.5 |
| C-C | C[CH]CCOC + [CH]=[N+]=[N-] | 356.5 |
| C-H | COCC[C](C)C=[N+]=[N-] + [H] | 303.5 |
| C-C | COCC[CH]C=[N+]=[N-] + [CH3] | 266.6 |
| C-C | [CH2]COC + C[CH]C=[N+]=[N-] | 265.7 |

### C1CC(C2CO2)O1

| bond | radicals formed | bond dissociation enthalpy (kJ/mol) |
| --- | --- | --- |
| C-H | [CH]1OC1C1CCO1 + [H] | 436.5 |
| C-H | [CH]1COC1C1CO1 + [H] | 430.0 |
| C-H | C1CC([C]2CO2)O1 + [H] | 429.7 |
| C-H | [CH]1CC(C2CO2)O1 + [H] | 404.7 |
| C-C | [CH]1CCO1 + [CH]1CO1 | 396.0 |
| C-H | C1C[C](C2CO2)O1 + [H] | 391.5 |

### C=CNC(C=C)C=O

| bond | radicals formed | bond dissociation enthalpy (kJ/mol) |
| --- | --- | --- |
| C-H | [CH]=CNC(C=C)C=O + [H] | 478.1 |
| C-H | [CH]=CC(C=O)NC=C + [H] | 466.0 |
| C-H | C=[C]C(C=O)NC=C + [H] | 457.8 |
| C-H | C=[C]NC(C=C)C=O + [H] | 452.3 |
| C-N | [CH]=C + C=CC([NH])C=O | 426.9 |
| C-H | C=CNC([C]=O)C=C + [H] | 382.2 |
| N-H | C=C[N]C(C=C)C=O + [H] | 368.0 |
| C-C | C=CN[CH]C=O + [CH]=C | 315.1 |
| C-H | C=CN[C](C=C)C=O + [H] | 287.8 |
| C-C | C=C[CH]NC=C + [CH]=O | 260.5 |
| C-N | C=C[NH] + C=C[CH]C=O | 223.4 |

### C=CCC=CSCC=C

| bond | radicals formed | bond dissociation enthalpy (kJ/mol) |
| --- | --- | --- |
| C-H | [CH]=CCSC=CCC=C + [H] | 466.8 |
| C-H | [CH]=CCC=CSCC=C + [H] | 466.3 |
| C-H | C=[C]CC=CSCC=C + [H] | 453.2 |
| C-H | C=CC[C]=CSCC=C + [H] | 452.9 |
| C-H | C=[C]CSC=CCC=C + [H] | 450.7 |
| C-H | C=CCC=[C]SCC=C + [H] | 435.4 |
| C-C | [CH2]SC=CCC=C + [CH]=C | 393.5 |
| C-S | [CH]=CCC=C + C=CC[S] | 365.0 |
| C-C | [CH2]C=C + [CH]=CSCC=C | 361.9 |
| C-C | [CH]=C + [CH2]C=CSCC=C | 346.4 |
| C-H | C=C[CH]SC=CCC=C + [H] | 346.1 |
| C-H | C=C[CH]C=CSCC=C + [H] | 317.0 |
| C-S | C=CCC=C[S] + [CH2]C=C | 221.4 |

### Nc1noc(B(O)O)n1

| bond | radicals formed | bond dissociation enthalpy (kJ/mol) |
| --- | --- | --- |
| B-O | Nc1noc([B]O)n1 + [OH] | 617.5 |
| C-B | Nc1n[c]on1 + O[B]O | 503.9 |
| O-H | Nc1noc(B([O])O)n1 + [H] | 480.8 |
| C-N | [NH2] + OB(O)c1n[c]no1 | 457.6 |
| N-H | [NH]c1noc(B(O)O)n1 + [H] | 411.1 |

### COC1CC(C#N)CO1

| bond | radicals formed | bond dissociation enthalpy (kJ/mol) |
| --- | --- | --- |
| C-C | COC1C[CH]CO1 + [C]#N | 493.1 |
| C-H | COC1[CH]C(C#N)CO1 + [H] | 425.1 |
| C-H | [CH2]OC1CC(C#N)CO1 + [H] | 408.0 |
| C-H | CO[C]1CC(C#N)CO1 + [H] | 407.6 |
| C-H | COC1CC(C#N)[CH]O1 + [H] | 400.1 |
| C-O | C[O] + N#CC1C[CH]OC1 | 377.9 |
| C-H | COC1C[C](C#N)CO1 + [H] | 376.4 |
| C-O | [CH3] + N#CC1COC([O])C1 | 358.5 |